Reaction thermochemistry, computed (gas phase, 298.15 K, ±0.6 kcal/mol):

reaction: type | reaction enthalpy (kcal/mol) | Gibbs energy of reaction (kcal/mol) | log10 K
- FC1CCC2CCC2C1 + [H][H] → FC1CCCCCCC1: opening of the four-membered ring with hydrogen | -23.1 | -15.3 | 11.2
- FC1CCC2CCC2C1 + [H][H] → CCC1CCC(F)CC1: opening of the four-membered ring with hydrogen | -35.8 | -28.7 | 21.0
- FC1CCC2CCC2C1 + ClCl → FC1CC2CCC2CC1Cl + Cl: chlorination of a saturated carbon | -30.4 | -29.7 | 21.8
- FC1CCC2CCC2C1 + ClCl → FC1CCC2C(Cl)CC2C1 + Cl: chlorination of a saturated carbon | -32.5 | -32.1 | 23.5
- N#CC1OC1C1CC1 + O → NC(=O)C1OC1C1CC1: addition of water to the C≡N bond | -23.2 | -11.8 | 8.7
- N#CC1OC1C1CC1 + O → N#CC(O)C(O)C1CC1: opening of the epoxide with water | -22.8 | -12.4 | 9.1
- N#CC1OC1C1CC1 + ClCl → N#CC1OC1C1(Cl)CC1 + Cl: chlorination of a saturated carbon | -28.1 | -27.4 | 20.1
- N#CC1OC1C1CC1 + [H][H] → CCCC1OC1C#N: opening of the three-membered ring with hydrogen | -36.2 | -28.7 | 21.0
- N#CC1OC1C1CC1 + ClCl → N#CC1(Cl)OC1C1CC1 + Cl: chlorination of a saturated carbon | -26.3 | -25.7 | 18.8
- N#CC1OC1C1CC1 + [H][H] → CC(C)C1OC1C#N: opening of the three-membered ring with hydrogen | -38.1 | -30.4 | 22.3
- N#CC1OC1C1CC1 + C → C#N + CC1OC1C1CC1: exchange of groups with methane | 3.4 | 3.1 | -2.3
- O=C(CBr)NO + Cl → O=C(CCl)NO + Br: exchange of bromine for chlorine | 2.1 | 2.1 | -1.5
- O=C(CBr)NO + ClCl → O=C(NO)C(Cl)Br + Cl: chlorination of a saturated carbon | -22.4 | -21.7 | 15.9
- O=C(CBr)NO + N → NCC(=O)NO + Br: exchange of bromine for amino | 1.2 | 2.2 | -1.6
- O=C(CBr)NO + O → NO + O=C(O)CBr: hydrolysis of the C(=O)-N bond | 5.4 | 4.1 | -3.0
- O=C(CBr)NO + C → CBr + CC(=O)NO: exchange of groups with methane | 0.9 | -0.4 | 0.3
- O=C(CBr)NO + C → CCBr + O=CNO: exchange of groups with methane | 6.5 | 4.8 | -3.5
- CC(OO)C(=O)O + ClCl → CC(Cl)(OO)C(=O)O + Cl: chlorination of a saturated carbon | -27.8 | -26.8 | 19.7
- CC(OO)C(=O)O + CSC → CC(O)C(=O)O + CS(C)=O: oxidation of dimethyl sulfide by the hydroperoxide | -45.8 | -45.9 | 33.6
- CC(OO)C(=O)O + C → CC(=O)O + CCOO: exchange of groups with methane | 4.3 | 0.9 | -0.7
- CC(OO)C(=O)O + CN → CNC(=O)C(C)OO + O: condensation of the acid with methylamine | -6.9 | -6.4 | 4.7
- CC(OO)C(=O)O + ClCl → O=C(O)C(CCl)OO + Cl: chlorination of a saturated carbon | -25.0 | -24.3 | 17.8
- CC(OO)C(=O)O + C → CC(C)OO + O=CO: exchange of groups with methane | 7.8 | 5.3 | -3.9
- CC(OO)C(=O)O + [H][H] → CC(O)C(=O)O + O: reduction of the hydroperoxide with hydrogen | -76.3 | -79.0 | 57.9
- CC(OO)C(=O)O → CCOO + O=C=O: loss of carbon dioxide | -4.8 | -16.2 | 11.9